# Calculated binding of pairs of molecules (gas phase, best geometry found, against the relaxed molecules far apart, machine-learned potential, ±0.4 kJ/mol)

pair: energy gained on contact (kJ/mol), closest contact
C1CO1 with Nc1ccccc1: 24.4, O···H 2.13 Å
C#CC(=N)CCl with c1cnc[nH]1: 25.1, H···N 2.06 Å
[NH4+] with OO: 82.7, H···O 1.74 Å